## Conformers, calculated (isolated molecules, atoms numbered as in the SMILES, hydrogens last, machine-learned potential, ±0.4 kJ/mol)

### O=P(O)(O)c1cccc(CO)c1

conformer: shape | energy above the lowest (kJ/mol)
- 1: O1-P2-O3-H13 -27°; O1-P2-O4-H14 -49°; O1-P2-C5-C6 170°; C8-C9-C10-O11 -46°; C9-C10-O11-H20 -61° | 0.00
- 2: O1-P2-O3-H13 -48°; O1-P2-O4-H14 -26°; O1-P2-C5-C6 175°; C8-C9-C10-O11 -8°; C9-C10-O11-H20 177° | 2.05
- 3: O1-P2-O3-H13 48°; O1-P2-O4-H14 28°; O1-P2-C5-C6 5°; C8-C9-C10-O11 -21°; C9-C10-O11-H20 176° | 3.16
- 4: O1-P2-O3-H13 51°; O1-P2-O4-H14 26°; O1-P2-C5-C6 5°; C8-C9-C10-O11 179°; C9-C10-O11-H20 180° | 3.69

### CO[C@H]1CCCN[C@H]1NC(=O)[C@]12CCCS[C@H]1NCN2

- 1: C1-O2-C3-C4 172°; N7-C8-N9-C10 -64°; C8-N9-C10-O11 1°; N9-C10-C12-C13 72°; O2 on C3 equatorial; N9 on C8 axial; C10 on C12 axial; N20 on C12 equatorial; N18 on C17 axial; hydrogen bond N20-H···O11 2.12 Å | 0.00
- 2: C1-O2-C3-C4 172°; N7-C8-N9-C10 -67°; C8-N9-C10-O11 7°; N9-C10-C12-C13 179°; hydrogen bond N9-H···N18 2.18 Å | 11.34
- 3: C1-O2-C3-C4 75°; N7-C8-N9-C10 -66°; C8-N9-C10-O11 7°; N9-C10-C12-C13 173°; hydrogen bond N9-H···N18 2.05 Å | 14.36
- 4: C1-O2-C3-C4 162°; N7-C8-N9-C10 -141°; C8-N9-C10-O11 18°; N9-C10-C12-C13 -117°; hydrogen bond N9-H···N20 2.03 Å | 17.88
- 5: C1-O2-C3-C4 88°; N7-C8-N9-C10 175°; C8-N9-C10-O11 14°; N9-C10-C12-C13 -106° | 26.78

### CS(=O)(=O)C[C@H](F)CCl

- 1: C1-S2-C5-C6 75°; S2-C5-C6-F7 -72°; C5-C6-C8-Cl9 54° | 0.00
- 2: C1-S2-C5-C6 72°; S2-C5-C6-F7 -72°; C5-C6-C8-Cl9 -177° | 4.05
- 3: C1-S2-C5-C6 -96°; S2-C5-C6-F7 -173°; C5-C6-C8-Cl9 54° | 4.47
- 4: C1-S2-C5-C6 -64°; S2-C5-C6-F7 67°; C5-C6-C8-Cl9 -169° | 6.31
- 5: C1-S2-C5-C6 168°; S2-C5-C6-F7 -167°; C5-C6-C8-Cl9 -177° | 8.28

### O/N=C/c1cc(/C=N\OC(F)F)on1

- 1: H15-O1-N2-C3 -180°; N2-C3-C4-C5 0°; C5-C6-C7-N8 -1°; C7-N8-O9-C10 -174°; N8-O9-C10-F11 82° | 0.00
- 2: H15-O1-N2-C3 180°; N2-C3-C4-C5 1°; C5-C6-C7-N8 0°; C7-N8-O9-C10 -180°; N8-O9-C10-F11 -60° | 4.67
- 3: H15-O1-N2-C3 180°; N2-C3-C4-C5 -1°; C5-C6-C7-N8 178°; C7-N8-O9-C10 -173°; N8-O9-C10-F11 -162° | 14.61
- 4: H15-O1-N2-C3 180°; N2-C3-C4-C5 -178°; C5-C6-C7-N8 0°; C7-N8-O9-C10 -174°; N8-O9-C10-F11 -161° | 16.79

### O/N=C\c1cc(/C=N/OC(F)F)on1

- 1: H15-O1-N2-C3 179°; N2-C3-C4-C5 0°; C5-C6-C7-N8 1°; C7-N8-O9-C10 172°; N8-O9-C10-F11 -80° | 0.00
- 2: H15-O1-N2-C3 180°; N2-C3-C4-C5 0°; C5-C6-C7-N8 -179°; C7-N8-O9-C10 -171°; N8-O9-C10-F11 -162° | 2.66
- 3: H15-O1-N2-C3 -180°; N2-C3-C4-C5 -1°; C5-C6-C7-N8 -180°; C7-N8-O9-C10 180°; N8-O9-C10-F11 60° | 6.33
- 4: H15-O1-N2-C3 0°; N2-C3-C4-C5 180°; C5-C6-C7-N8 1°; C7-N8-O9-C10 -179°; N8-O9-C10-F11 -60°; hydrogen bond O1-H···N14 1.81 Å | 12.69
- 5: H15-O1-N2-C3 0°; N2-C3-C4-C5 180°; C5-C6-C7-N8 179°; C7-N8-O9-C10 172°; N8-O9-C10-F11 -82°; hydrogen bond O1-H···N14 1.81 Å | 16.05

### O/N=C\c1cc(/C=N\OC(F)F)on1

- 1: H15-O1-N2-C3 -180°; N2-C3-C4-C5 0°; C5-C6-C7-N8 -1°; C7-N8-O9-C10 -174°; N8-O9-C10-F11 81° | 0.00
- 2: H15-O1-N2-C3 180°; N2-C3-C4-C5 0°; C5-C6-C7-N8 0°; C7-N8-O9-C10 180°; N8-O9-C10-F11 -60° | 4.72
- 3: H15-O1-N2-C3 0°; N2-C3-C4-C5 179°; C5-C6-C7-N8 -1°; C7-N8-O9-C10 173°; N8-O9-C10-F11 162°; hydrogen bond O1-H···N14 1.82 Å | 12.08
- 4: H15-O1-N2-C3 180°; N2-C3-C4-C5 -1°; C5-C6-C7-N8 178°; C7-N8-O9-C10 -173°; N8-O9-C10-F11 82° | 14.06